## Electron affinities of radicals, calculated (gas phase, 298.15 K, ±0.02 eV)

radical	anion	electron affinity (eV)
Cc1cccc([N]CN)c1	Cc1cccc([N-]CN)c1	1.747
Cc1cccc(NC[NH])c1	Cc1cccc(NC[NH-])c1	1.383